Bonds broken and formed, calculated (isolated molecules, 298.15 K, bond dissociation enthalpies in kJ/mol, from a machine-learned potential, ±3 kJ/mol)

C=CC(OC(=O)Cc1ccc(Cl)cc1)C(N)=O + hydrogen ([H][H]) → C=CCOC(=O)Cc1ccc(Cl)cc1 + formamide (NC=O); broken C-C in C=CC(OC(=O)Cc1ccc(Cl)cc1)C(N)=O 301.2, H-H in hydrogen ([H][H]) 435.4; formed C-H in C=CCOC(=O)Cc1ccc(Cl)cc1 351.9, C-H in formamide (NC=O) 392.6; ΔH 736.6 - 744.5 = -7.9 kJ/mol